Computed positions (Å) and forces (eV/Å, ±0.009), one bond to hydrogen stretched or pressed. Atoms in the order of the SMILES, hydrogens last

molecule                         bond     relaxed length (Å)  length (Å)  force on H, away from its neighbour (eV/Å)  energy above the relaxed shape (eV)
NC=C=C[N+](=O)[O-]               N1–H9    1.006               0.926       4.699                                       0.172
CP(C)[C@@H]1CC[C@@H](c2ccco2)C1  C13–H29  1.089               1.002       3.712                                       0.148
CN(C)[C@@H](CC=O)C[N+](=O)[O-]   C1–H14   1.088               1.306       -3.948                                      0.526
C[Si](C)(C)/C=N/C(=O)CB(O)O      C3–H18   1.090               1.003       3.731                                       0.150

NC=C=C[N+](=O)[O-]

{"atoms": ["N", "C", "C", "C", "N", "O", "O", "H", "H", "H", "H"],
 "positions": [[-0.712, -1.851, -1.253], [0.178, -0.795, -1.135], [0.462, -0.138, -0.035], [0.757, 0.542, 1.035], [0.045, 1.794, 1.348], [0.414, 2.366, 2.366], [-0.843, 2.172, 0.605], [-1.133, -1.936, -2.163], [-1.335, -1.917, -0.571], [0.723, -0.545, -2.036], [1.498, 0.311, 1.782]],
 "forces": [[2.966, 0.406, -3.428], [0.08, 0.001, -0.066], [-0.014, -0.026, -0.016], [-0.01, 0.02, -0.007], [0.005, -0.043, 0.009], [-0.005, 0.015, -0.003], [0.0, 0.015, 0.0], [0.087, -0.01, -0.011], [-3.12, -0.392, 3.493], [-0.001, 0.014, 0.023], [0.011, 0.001, 0.006]]}

CP(C)[C@@H]1CC[C@@H](c2ccco2)C1

{"atoms": ["C", "P", "C", "C", "C", "C", "C", "C", "C", "C", "C", "O", "C", "H", "H", "H", "H", "H", "H", "H", "H", "H", "H", "H", "H", "H", "H", "H", "H", "H"],
 "positions": [[1.729, -2.355, -1.567], [0.242, -2.612, -0.518], [1.079, -3.097, 1.045], [-0.147, -0.862, -0.105], [-1.259, -0.74, 0.965], [-2.21, 0.372, 0.468], [-1.449, 1.092, -0.649], [-0.518, 2.121, -0.106], [-0.216, 2.56, 1.143], [0.809, 3.552, 0.991], [1.05, 3.638, -0.337], [0.254, 2.774, -1.024], [-0.671, -0.061, -1.302], [2.222, -3.313, -1.736], [1.434, -1.956, -2.536], [2.439, -1.669, -1.101], [1.519, -4.088, 0.929], [1.864, -2.39, 1.318], [0.349, -3.148, 1.852], [0.764, -0.381, 0.266], [-1.802, -1.679, 1.08], [-0.828, -0.497, 1.936], [-3.107, -0.073, 0.04], [-2.529, 1.046, 1.261], [-2.123, 1.57, -1.361], [-0.661, 2.222, 2.062], [1.295, 4.119, 1.765], [1.717, 4.234, -0.931], [0.058, 0.261, -1.91], [-1.366, -0.667, -1.889]],
 "forces": [[0.003, -0.027, 0.014], [-0.001, 0.003, 0.011], [0.012, -0.025, -0.035], [-0.06, -0.022, 0.041], [0.01, 0.02, -0.012], [-0.004, -0.001, 0.029], [-0.016, -0.022, 0.046], [-0.006, -0.014, 0.002], [0.013, 0.021, -0.002], [0.003, -0.001, 0.018], [0.001, 0.0, 0.008], [-0.008, -0.024, -0.015], [-2.577, -1.128, 2.097], [-0.007, 0.018, -0.002], [-0.002, 0.01, -0.016], [0.003, -0.003, 0.002], [-0.006, 0.011, 0.005], [0.006, 0.011, 0.008], [-0.008, 0.001, 0.017], [0.009, 0.005, -0.008], [-0.005, -0.012, 0.007], [-0.002, -0.001, 0.007], [-0.002, 0.002, -0.005], [-0.003, -0.003, 0.001], [-0.014, 0.005, -0.011], [-0.002, -0.004, -0.003], [-0.009, -0.001, -0.01], [0.002, 0.007, -0.002], [2.712, 1.192, -2.237], [-0.041, -0.02, 0.043]]}

CN(C)[C@@H](CC=O)C[N+](=O)[O-]

{"atoms": ["C", "N", "C", "C", "C", "C", "O", "C", "N", "O", "O", "H", "H", "H", "H", "H", "H", "H", "H", "H", "H", "H", "H"],
 "positions": [[0.909, 1.864, 0.835], [0.85, 0.432, 0.622], [1.997, -0.032, -0.137], [-0.441, 0.003, 0.101], [-0.651, 0.269, -1.392], [-2.081, 0.179, -1.848], [-3.009, -0.114, -1.135], [-0.66, -1.472, 0.402], [-0.445, -1.716, 1.858], [0.411, -2.528, 2.174], [-1.146, -1.089, 2.633], [0.08, 2.174, 1.468], [0.876, 2.447, -0.099], [2.025, 2.159, 1.445], [2.081, 0.436, -1.128], [2.901, 0.202, 0.422], [1.961, -1.113, -0.263], [-1.203, 0.552, 0.656], [-0.3, 1.273, -1.648], [-0.063, -0.411, -2.017], [-2.249, 0.408, -2.916], [0.034, -2.121, -0.119], [-1.688, -1.751, 0.189]],
 "forces": [[2.843, 0.622, 1.552], [0.228, 0.161, 0.061], [-0.005, -0.059, -0.005], [-0.055, 0.058, 0.045], [0.01, -0.001, -0.019], [0.021, 0.016, -0.032], [-0.023, -0.013, 0.028], [0.012, 0.036, 0.023], [0.002, -0.018, 0.014], [-0.004, 0.009, -0.009], [0.002, 0.003, -0.002], [0.145, 0.033, 0.103], [0.21, 0.025, 0.11], [-3.381, -0.864, -1.846], [0.007, 0.008, -0.004], [-0.005, 0.01, 0.006], [-0.01, 0.013, -0.003], [0.005, -0.022, -0.012], [-0.003, -0.001, -0.006], [0.0, 0.001, 0.008], [0.002, -0.002, 0.006], [0.014, -0.017, -0.011], [-0.013, 0.0, -0.006]]}

C[Si](C)(C)/C=N/C(=O)CB(O)O

{"atoms": ["C", "Si", "C", "C", "C", "N", "C", "O", "C", "B", "O", "O", "H", "H", "H", "H", "H", "H", "H", "H", "H", "H", "H", "H", "H", "H"],
 "positions": [[2.407, 1.53, 1.876], [0.67, 0.933, 1.556], [0.411, -0.806, 2.155], [-0.573, 2.112, 2.294], [0.413, 0.952, -0.317], [0.029, -0.1, -0.941], [-0.103, 0.008, -2.372], [0.731, 0.565, -3.043], [-1.306, -0.707, -2.894], [-1.351, -2.25, -2.502], [-1.939, -3.102, -3.384], [-0.867, -2.718, -1.325], [2.604, 1.578, 2.948], [2.564, 2.528, 1.465], [3.143, 0.863, 1.428], [1.123, -1.489, 1.691], [0.541, -0.865, 3.236], [-0.513, -1.13, 1.936], [-0.443, 3.122, 1.903], [-1.594, 1.796, 2.081], [-0.458, 2.159, 3.378], [0.592, 1.86, -0.91], [-1.385, -0.557, -3.967], [-2.187, -0.262, -2.417], [-1.95, -4.001, -3.048], [-0.481, -1.991, -0.812]],
 "forces": [[-0.025, 0.008, -0.001], [0.079, 0.022, 0.027], [3.251, 1.108, 0.785], [0.002, 0.002, 0.007], [-0.001, 0.007, -0.017], [0.001, 0.0, 0.0], [0.041, 0.032, -0.031], [-0.038, -0.025, 0.035], [-0.009, -0.005, -0.013], [-0.008, -0.019, -0.013], [0.009, 0.028, 0.008], [-0.017, -0.017, -0.013], [0.0, -0.001, 0.003], [0.005, 0.006, -0.001], [0.009, -0.008, -0.005], [0.066, 0.033, 0.018], [0.068, 0.03, -0.004], [-3.44, -1.194, -0.815], [0.0, -0.002, -0.003], [-0.011, -0.003, -0.001], [0.004, -0.001, -0.003], [-0.002, -0.004, 0.007], [0.007, -0.002, 0.009], [-0.004, 0.003, -0.001], [0.003, -0.015, 0.008], [0.012, 0.018, 0.012]]}